Heats of reaction, calculated (gas phase, 298.15 K, ±0.7 kcal/mol)

reaction	type	ΔH (kcal/mol)
NC(=O)c1cn[nH]c1C#Cc1cccc(F)c1 + C (methane) → C#Cc1[nH]ncc1C(N)=O + Cc1cccc(F)c1	exchange of groups with methane	8.2
NC(=O)c1cn[nH]c1C#Cc1cccc(F)c1 + ClCl (chlorine) → NC(=O)c1cn[nH]c1C#Cc1ccc(Cl)c(F)c1 + Cl (hydrogen chloride)	chlorination of the aromatic ring	-26.2
CC(=O)c1csc(C(=O)O)n1 → CC(=O)c1cscn1 + O=C=O (carbon dioxide)	loss of carbon dioxide	-6.5
CC(=O)c1csc(C(=O)O)n1 + C#N (hydrogen cyanide) → CC(O)(C#N)c1csc(C(=O)O)n1	addition of hydrogen cyanide to the carbonyl group	-7.0
N#CCCC(N)(C#N)C=O + ClCl (chlorine) → N#CCC(Cl)C(N)(C#N)C=O + Cl (hydrogen chloride)	chlorination of a saturated carbon	-26.3
N#CCCC(N)(C#N)C=O + NO (hydroxylamine) → N#CCCC(N)(C#N)C=NO + O (water)	oxime formation	-13.3
NC(=O)c1ccccc1C(F)F + O[N+](=O)[O-] (nitric acid) → NC(=O)c1cc([N+](=O)[O-])ccc1C(F)F + O (water)	nitration of the aromatic ring with nitric acid	-28.7
NC(=O)c1ccccc1C(F)F + ClCl (chlorine) → NC(=O)c1ccccc1C(F)(F)Cl + Cl (hydrogen chloride)	chlorination of a saturated carbon	-26.6
COC(=O)c1cccc(F)c1 + ClCl (chlorine) → O=C(OCCl)c1cccc(F)c1 + Cl (hydrogen chloride)	chlorination of a saturated carbon	-27.9
COC(=O)c1cccc(F)c1 + O[N+](=O)[O-] (nitric acid) → COC(=O)c1ccc([N+](=O)[O-])c(F)c1 + O (water)	nitration of the aromatic ring with nitric acid	-22.2
CC(=O)CC(O)CC(N)=O → CC(=O)C=CCC(N)=O + O (water)	loss of water	12.7
CC(=O)CC(O)CC(N)=O + NO (hydroxylamine) → CC(CC(O)CC(N)=O)=NO + O (water)	oxime formation	-10.3